One bond to hydrogen stretched or pressed, computed positions (Å) and forces (eV/Å, ±0.009). Atoms in the order of the SMILES, hydrogens last

| molecule | bond | relaxed length (Å) | length (Å) | force on H, away from its neighbour (eV/Å) | energy above the relaxed shape (eV) |
| --- | --- | --- | --- | --- | --- |
| C#Cc1cccc(-c2ccc([N+](=O)[O-])cc2)c1 | C1–H18 | 1.062 | 0.935 | 7.307 | 0.408 |

C#Cc1cccc(-c2ccc([N+](=O)[O-])cc2)c1

Positions:
C1 -0.639 -1.157 5.134
C2 -0.086 -0.702 4.162
C3 0.573 -0.170 3.009
C4 1.807 0.476 3.134
C5 2.432 0.991 2.007
C6 1.838 0.873 0.757
C7 0.606 0.228 0.615
C8 -0.030 0.096 -0.713
C9 -0.707 -1.076 -1.064
C10 -1.305 -1.208 -2.308
C11 -1.222 -0.150 -3.199
N12 -1.854 -0.279 -4.516
O13 -1.797 0.682 -5.269
O14 -2.400 -1.341 -4.780
C15 -0.561 1.028 -2.886
C16 0.035 1.141 -1.639
C17 -0.019 -0.289 1.750
H18 -1.067 -1.509 5.887
H19 2.262 0.564 4.109
H20 3.390 1.482 2.103
H21 2.344 1.257 -0.117
H22 -0.746 -1.900 -0.367
H23 -1.822 -2.110 -2.596
H24 -0.527 1.830 -3.606
H25 0.537 2.061 -1.374
H26 -0.983 -0.771 1.668

Forces:
C1 3.386 2.787 -5.962
C2 -0.036 -0.039 0.077
C3 -0.019 0.001 -0.017
C4 -0.019 -0.012 -0.030
C5 -0.001 0.009 -0.008
C6 0.004 -0.023 0.048
C7 -0.018 0.004 0.006
C8 -0.003 -0.005 -0.001
C9 0.009 0.024 -0.009
C10 -0.015 -0.011 -0.011
C11 0.024 0.035 0.013
N12 -0.016 -0.010 -0.027
O13 0.006 -0.018 0.016
O14 0.002 0.015 0.003
C15 -0.008 -0.013 -0.008
C16 0.013 0.012 0.001
C17 0.038 0.006 0.015
H18 -3.344 -2.747 5.887
H19 0.016 0.006 0.017
H20 -0.005 -0.001 -0.003
H21 0.008 0.012 -0.023
H22 0.002 -0.017 0.016
H23 0.002 0.002 -0.001
H24 -0.005 -0.010 0.002
H25 -0.007 -0.006 0.003
H26 -0.013 -0.005 -0.004